# Computed reaction thermochemistry (isolated molecules, 298.15 K, from a machine-learned potential, ±3 kJ/mol)

reaction: heat of reaction (kJ/mol), Gibbs energy of reaction (kJ/mol)
NCN1CCNC1F + chlorine (ClCl) ⇌ NCN1C(Cl)CNC1F + hydrogen chloride (Cl): -138.7, -136.9
NCN1CCOC1Cl + chlorine (ClCl) ⇌ NCN1CCOC1(Cl)Cl + hydrogen chloride (Cl): -110.3, -107.5
NCNC(=O)Oc1ccnnn1 + nitric acid (O[N+](=O)[O-]) ⇌ NCNC(=O)Oc1nnncc1[N+](=O)[O-] + water (O): -88.9, -80.7
NCNC1(F)CCNC1 + chlorine (ClCl) ⇌ NCNC1(F)CNC(Cl)C1 + hydrogen chloride (Cl): -146.8, -142.3
NCNCc1snnc1Cl + chlorine (ClCl) ⇌ NCNC(Cl)c1snnc1Cl + hydrogen chloride (Cl): -130.1, -128.5
NCNc1ccccn1 + chlorine (ClCl) ⇌ NCNc1ncccc1Cl + hydrogen chloride (Cl): -126.8, -124.4